Conformers, calculated (gas phase, atoms numbered as in the SMILES, hydrogens last, ±0.004 eV)

CN(C/C=N\O)C(=O)c1ncsn1

conformer  shape                                                                                          ΔE (eV)
1          C1-N2-C3-C4 78°; N2-C3-C4-N5 -111°; C4-N5-O6-H20 -180°; C1-N2-C7-O8 4°; N2-C7-C9-N10 -129°     0.000
2          C1-N2-C3-C4 81°; N2-C3-C4-N5 -111°; C4-N5-O6-H20 -179°; C1-N2-C7-O8 -167°; N2-C7-C9-N10 -132°  0.004
3          C1-N2-C3-C4 77°; N2-C3-C4-N5 -111°; C4-N5-O6-H20 180°; C1-N2-C7-O8 3°; N2-C7-C9-N10 61°        0.010
4          C1-N2-C3-C4 82°; N2-C3-C4-N5 -110°; C4-N5-O6-H20 -178°; C1-N2-C7-O8 -168°; N2-C7-C9-N10 55°    0.014
5          C1-N2-C3-C4 84°; N2-C3-C4-N5 -149°; C4-N5-O6-H20 179°; C1-N2-C7-O8 -177°; N2-C7-C9-N10 121°    0.021

CN(C/C=N/O)[C@@](C)(CNN)Sc1[nH]nnc1F

conformer  shape                                                                                                                         ΔE (eV)
1          C1-N2-C3-C4 -79°; N2-C3-C4-N5 -22°; C4-N5-O6-H25 -180°; C1-N2-C7-C8 -81°; N2-C7-C9-N10 174°; hydrogen bond N14-H···N5 1.96 Å  0.000
2          C1-N2-C3-C4 127°; N2-C3-C4-N5 128°; C4-N5-O6-H25 180°; C1-N2-C7-C8 -176°; N2-C7-C9-N10 -170°                                  0.032
3          C1-N2-C3-C4 -73°; N2-C3-C4-N5 -122°; C4-N5-O6-H25 -180°; C1-N2-C7-C8 51°; N2-C7-C9-N10 62°                                    0.074
4          C1-N2-C3-C4 -77°; N2-C3-C4-N5 117°; C4-N5-O6-H25 -179°; C1-N2-C7-C8 -71°; N2-C7-C9-N10 70°                                    0.128
5          C1-N2-C3-C4 73°; N2-C3-C4-N5 121°; C4-N5-O6-H25 180°; C1-N2-C7-C8 56°; N2-C7-C9-N10 -170°                                     0.129

CN(C/C=N/O)[C@@H]1CC[C@@](C#N)([N+](=O)[O-])N1

conformer  shape                                                                                           ΔE (eV)
1          C1-N2-C3-C4 73°; N2-C3-C4-N5 -122°; C4-N5-O6-H23 180°; C1-N2-C7-C8 -171°; C9-C10-N13-O14 114°   0.000
2          C1-N2-C3-C4 69°; N2-C3-C4-N5 -122°; C4-N5-O6-H23 -180°; C1-N2-C7-C8 53°; C9-C10-N13-O14 112°    0.018
3          C1-N2-C3-C4 166°; N2-C3-C4-N5 123°; C4-N5-O6-H23 179°; C1-N2-C7-C8 53°; C9-C10-N13-O14 114°     0.023
4          C1-N2-C3-C4 -65°; N2-C3-C4-N5 -96°; C4-N5-O6-H23 179°; C1-N2-C7-C8 -76°; C9-C10-N13-O14 113°    0.034
5          C1-N2-C3-C4 -53°; N2-C3-C4-N5 111°; C4-N5-O6-H23 -179°; C1-N2-C7-C8 -169°; C9-C10-N13-O14 113°  0.058

CN(C/C=N/O)[C@@H]1CC[C@](C#N)([N+](=O)[O-])N1

conformer  shape                                                                                                                       ΔE (eV)
1          C1-N2-C3-C4 69°; N2-C3-C4-N5 15°; C4-N5-O6-H23 179°; C1-N2-C7-C8 77°; C9-C10-N13-O14 -91°; hydrogen bond N16-H···N5 2.18 Å  0.000
2          C1-N2-C3-C4 -63°; N2-C3-C4-N5 -127°; C4-N5-O6-H23 -171°; C1-N2-C7-C8 -174°; C9-C10-N13-O14 30°                              0.018
3          C1-N2-C3-C4 -70°; N2-C3-C4-N5 123°; C4-N5-O6-H23 180°; C1-N2-C7-C8 67°; C9-C10-N13-O14 -167°                                0.024
4          C1-N2-C3-C4 -166°; N2-C3-C4-N5 -122°; C4-N5-O6-H23 180°; C1-N2-C7-C8 67°; C9-C10-N13-O14 -168°                              0.026
5          C1-N2-C3-C4 74°; N2-C3-C4-N5 -118°; C4-N5-O6-H23 179°; C1-N2-C7-C8 -166°; C9-C10-N13-O14 15°                                0.030

CN(C/C=N\O)[C@@H]1CC[C@@](C#N)([N+](=O)[O-])N1

conformer  shape                                                                                          ΔE (eV)
1          C1-N2-C3-C4 72°; N2-C3-C4-N5 -168°; C4-N5-O6-H23 179°; C1-N2-C7-C8 -173°; C9-C10-N13-O14 -65°  0.000
2          C1-N2-C3-C4 -73°; N2-C3-C4-N5 164°; C4-N5-O6-H23 -180°; C1-N2-C7-C8 -74°; C9-C10-N13-O14 111°  0.011
3          C1-N2-C3-C4 165°; N2-C3-C4-N5 106°; C4-N5-O6-H23 179°; C1-N2-C7-C8 52°; C9-C10-N13-O14 112°    0.026
4          C1-N2-C3-C4 74°; N2-C3-C4-N5 87°; C4-N5-O6-H23 178°; C1-N2-C7-C8 -171°; C9-C10-N13-O14 113°    0.056
5          C1-N2-C3-C4 -54°; N2-C3-C4-N5 100°; C4-N5-O6-H23 178°; C1-N2-C7-C8 -168°; C9-C10-N13-O14 -65°  0.074

CN(C/C=N\O)[C@@H]1CC[C@](C#N)([N+](=O)[O-])N1

conformer  shape                                                                                                                            ΔE (eV)
1          C1-N2-C3-C4 -172°; N2-C3-C4-N5 -103°; C4-N5-O6-H23 -178°; C1-N2-C7-C8 61°; C9-C10-N13-O14 90°; hydrogen bond N16-H···O6 2.25 Å   0.000
2          C1-N2-C3-C4 54°; N2-C3-C4-N5 95°; C4-N5-O6-H23 174°; C1-N2-C7-C8 67°; C9-C10-N13-O14 90°; hydrogen bond N16-H···O6 2.19 Å        0.026
3          C1-N2-C3-C4 -76°; N2-C3-C4-N5 119°; C4-N5-O6-H23 180°; C1-N2-C7-C8 -76°; C9-C10-N13-O14 83°                                      0.066
4          C1-N2-C3-C4 163°; N2-C3-C4-N5 108°; C4-N5-O6-H23 178°; C1-N2-C7-C8 51°; C9-C10-N13-O14 82°                                       0.069
5          C1-N2-C3-C4 -61°; N2-C3-C4-N5 -102°; C4-N5-O6-H23 -178°; C1-N2-C7-C8 -63°; C9-C10-N13-O14 -23°; hydrogen bond N16-H···O6 2.08 Å  0.108